Calculated isomers (gas phase, 298.15 K, ±1.7 kJ/mol):

C6H13NO2

isomer	ΔH relative to the lowest isomer listed (kJ/mol)
CC(C)(CO)CC(N)=O	0.0
CC(=O)OCC(C)(C)N	17.3
COC(C)(C)CC(N)=O	34.8
COC(=O)C(C)(C)CN	41.4
COCC(C)(C)C(N)=O	44.6
CCC(C)(C)C[N+](=O)[O-]	293.5

C8H16FN

isomer	ΔH relative to the lowest isomer listed (kJ/mol)
CC(C)[C@H]1CCC[C@H](F)N1	0.0
CC(C)N1CCC(F)CC1	48.8
CC(C)/C=C/N(C)CCF	131.4
NC[C@H](CCF)C1CCC1	133.0
CN(/C=C/F)CC(C)(C)C	139.8

C9H18N2O2

isomer	ΔH relative to the lowest isomer listed (kJ/mol)
CO/C(CN(C)C)=N/CCC(C)=O	0.0
CO/C(CN(C)C)=N\CCC(C)=O	10.0